Distorted molecules, calculated positions (Å) and forces (eV/Å, ±0.009). Atoms in the order of the SMILES, hydrogens last

**NCC(CN)CCc1ccccc1**

Energy above the relaxed shape: 2.988 eV

| atom | x (Å) | y (Å) | z (Å) | Fx (eV/Å) | Fy (eV/Å) | Fz (eV/Å) |
| --- | --- | --- | --- | --- | --- | --- |
| N1 | 2.331 | -2.023 | -0.547 | -0.046 | -3.005 | -1.200 |
| C2 | 1.540 | -1.347 | 0.439 | -5.054 | -1.484 | -1.541 |
| C3 | 1.251 | 0.095 | 0.068 | -2.425 | -1.665 | -1.941 |
| C4 | 2.488 | 0.705 | -0.319 | 3.343 | 3.865 | 0.337 |
| N5 | 3.573 | 0.526 | 0.719 | -5.402 | -2.657 | 0.106 |
| C6 | 0.546 | 0.807 | 1.172 | -0.911 | 2.470 | -0.545 |
| C7 | -0.858 | 0.383 | 1.569 | 0.097 | -2.924 | 1.348 |
| C8 | -1.855 | 0.272 | 0.455 | 0.380 | 2.311 | -1.227 |
| C9 | -2.283 | 1.454 | -0.199 | 3.064 | 1.063 | 5.698 |
| C10 | -3.172 | 1.378 | -1.183 | -1.008 | 10.273 | -1.593 |
| C11 | -3.625 | 0.341 | -1.741 | -1.339 | -8.923 | -1.984 |
| C12 | -3.106 | -0.945 | -1.150 | -3.554 | 1.684 | -4.540 |
| C13 | -2.275 | -0.918 | -0.146 | 2.170 | -0.465 | 3.285 |
| H14 | 2.302 | -3.059 | -0.307 | 0.539 | 1.680 | 0.010 |
| H15 | 1.809 | -2.116 | -1.448 | 0.457 | 0.842 | 0.854 |
| H16 | 1.933 | -1.443 | 1.385 | 1.387 | 0.058 | 1.996 |
| H17 | 0.468 | -1.917 | 0.563 | 2.078 | 1.316 | -0.226 |
| H18 | 0.651 | 0.115 | -0.955 | 0.503 | -0.215 | 2.123 |
| H19 | 2.813 | 0.406 | -1.299 | 0.215 | -0.564 | -0.385 |
| H20 | 2.355 | 1.832 | -0.440 | 0.022 | -1.216 | 0.285 |
| H21 | 3.912 | -0.392 | 0.586 | 0.548 | -1.089 | -0.002 |
| H22 | 4.272 | 1.108 | 0.591 | 4.026 | 3.580 | -0.891 |
| H23 | 1.213 | 0.875 | 1.998 | 0.423 | -0.463 | 1.062 |
| H24 | 0.453 | 1.896 | 0.925 | 0.126 | -0.649 | -0.365 |
| H25 | -0.765 | -0.682 | 2.014 | -0.280 | 1.533 | -0.377 |
| H26 | -1.230 | 1.021 | 2.389 | 0.136 | -0.158 | -0.433 |
| H27 | -1.970 | 2.489 | 0.353 | -0.810 | -2.502 | -1.787 |
| H28 | -3.518 | 2.500 | -1.611 | 0.738 | -3.053 | 0.990 |
| H29 | -4.298 | 0.259 | -2.607 | 0.378 | 0.369 | 0.682 |
| H30 | -3.411 | -1.891 | -1.595 | -0.017 | 0.283 | 0.110 |
| H31 | -1.948 | -1.848 | 0.283 | 0.217 | -0.295 | 0.148 |

**CC(C)(C)Cc1cccc(S)c1**

Energy above the relaxed shape: 1.874 eV

| atom | x (Å) | y (Å) | z (Å) | Fx (eV/Å) | Fy (eV/Å) | Fz (eV/Å) |
| --- | --- | --- | --- | --- | --- | --- |
| C1 | -0.705 | -1.937 | -0.443 | 2.388 | -1.818 | -0.664 |
| C2 | -0.416 | -1.336 | 0.893 | -0.925 | -0.132 | 2.199 |
| C3 | 1.022 | -1.543 | 1.234 | 1.537 | -1.558 | 0.381 |
| C4 | -1.263 | -2.081 | 2.046 | 1.529 | 0.796 | -3.556 |
| C5 | -0.814 | 0.175 | 0.974 | 2.157 | -0.968 | -2.400 |
| C6 | 0.004 | 1.057 | -0.027 | -1.012 | -1.548 | 3.703 |
| C7 | 1.172 | 1.657 | 0.342 | -0.034 | -1.154 | 2.958 |
| C8 | 1.852 | 2.439 | -0.529 | 0.320 | -0.295 | 1.596 |
| C9 | 1.387 | 2.664 | -1.722 | -2.854 | 0.961 | -7.527 |
| C10 | 0.090 | 2.033 | -2.214 | 4.280 | 0.810 | 4.359 |
| S11 | -0.353 | 2.380 | -3.774 | -1.889 | -0.340 | -1.975 |
| C12 | -0.514 | 1.232 | -1.242 | -0.352 | 1.453 | -3.800 |
| H13 | -0.080 | -1.477 | -1.259 | -0.766 | -0.366 | 0.763 |
| H14 | -0.449 | -3.066 | -0.443 | -0.334 | 1.686 | 0.049 |
| H15 | -1.723 | -1.862 | -0.640 | -1.840 | 0.219 | -0.746 |
| H16 | 1.264 | -2.672 | 1.368 | -0.332 | 1.715 | -0.834 |
| H17 | 1.383 | -1.158 | 2.185 | -0.498 | 0.472 | 0.267 |
| H18 | 1.641 | -1.053 | 0.482 | 0.300 | -0.486 | -0.125 |
| H19 | -1.019 | -3.117 | 1.971 | 0.153 | -0.689 | 0.534 |
| H20 | -2.255 | -1.928 | 1.772 | -2.026 | -0.003 | -0.220 |
| H21 | -1.081 | -1.593 | 2.939 | 0.541 | 0.457 | 1.992 |
| H22 | -0.629 | 0.436 | 1.958 | 0.462 | 0.942 | 1.938 |
| H23 | -1.850 | 0.262 | 0.801 | -1.276 | 0.214 | -0.415 |
| H24 | 1.535 | 1.520 | 1.387 | -0.248 | 0.112 | -0.982 |
| H25 | 2.703 | 2.910 | -0.224 | 2.284 | 1.114 | 0.761 |
| H26 | 1.940 | 3.324 | -2.539 | -1.067 | -1.336 | 2.008 |
| H27 | -1.527 | 1.646 | -3.734 | 0.847 | 0.609 | -0.229 |
| H28 | -1.427 | 0.815 | -1.541 | -1.346 | -0.866 | -0.034 |